Isomers, computed (isolated molecules, 298.15 K)

C12H17N3 (±0.03 eV)

isomer: enthalpy above the lowest of these (eV)
- C=CCc1cnnc(C(=C)C(C)(C)C)n1: 2.786
- c1cnc(C[C@H]2CNC[C@H]3CC[C@H]32)cn1: 1.868
- CC(C)c1nc2ccc(N(C)C)cc2[nH]1: 0.517
- Cc1ncc2c(n1)[C@H]1CCNC[C@@H]1CC2: 0.264
- CC(C)(C)c1nc2ccc(CN)cc2[nH]1: 0.000

C4H10OSi (±0.013 eV)

- CO[SiH2]C1CC1: 0.299
- C=CC[SiH2]OC: 0.031
- C=C(C)[SiH2]OC: 0.000

C11H10O3 (±0.01 eV)

- O=CC(=O)/C=C\[C@H](O)c1ccccc1: 0.055
- O=CC(=O)/C=C/[C@H](O)c1ccccc1: 0.000

C15H24N2O2S2Si (±0.014 eV)

- CC(=O)ON(c1cccc(S[C@H]2S[C@H]2N(C)C)c1)[Si](C)(C)C: 0.156
- CC(=O)ON(c1cccc(S[C@H]2S[C@@H]2N(C)C)c1)[Si](C)(C)C: 0.000

C8H13NO2 (±0.009 eV)

- CC(=O)N/C=C/[C@H]1C[C@@H]1CO: 0.196
- CC(=O)N/C=C/[C@H]1C[C@H]1CO: 0.185
- CC(=O)N/C=C\[C@H]1C[C@H]1CO: 0.106
- CC(=O)N/C=C\[C@H]1C[C@@H]1CO: 0.000

C11H10O4 (±0.011 eV)

- O=C(O)[C@@H]1COC(=O)[C@@H]1c1ccccc1: 0.049
- O=C(O)[C@H]1COC(=O)[C@@H]1c1ccccc1: 0.000

C9H12N2O2 (±0.02 eV)

- Cc1ccc(N(C)C)c([N+](=O)[O-])c1: 3.624
- CC(=O)Nc1cc(C2CCC2)no1: 2.048
- CC(=O)Nc1cc(C2CCC2)on1: 2.007
- C=Cc1oc(CN)cc1NC(C)=O: 1.144
- O=C(O)Cc1cc(C2CCC2)[nH]n1: 1.023
- CC(=O)Oc1cncc(N(C)C)c1: 0.884
- CC(=O)Cc1cc(CC(C)=O)[nH]n1: 0.775
- CC(=O)Oc1ccnc(C(C)C)n1: 0.000

C7H13NO3 (±0.009 eV)

- NC/C(O)=C\C(=O)CCCO: 0.207
- NC/C(O)=C/C(=O)CCCO: 0.000